Bond dissociation enthalpy by substituent, calculated (gas phase, 298.15 K, ±0.03 eV)

substituent: molecule | product | bond dissociation enthalpy (eV)
phenoxy: NCc1ccc(Oc2ccccc2)s1 | NCc1[c]cc(Oc2ccccc2)s1 + [H] | 4.995
ethynyl: C#Cc1ccc(CN)s1 | C#Cc1c[c]c(CN)s1 + [H] | 5.001
hydroxy: NCc1ccc(O)s1 | NCc1[c]cc(O)s1 + [H] | 4.983
methoxy: COc1ccc(CN)s1 | COc1c[c]c(CN)s1 + [H] | 4.975
hydroxymethyl: NCc1ccc(CO)s1 | NCc1[c]cc(CO)s1 + [H] | 4.998
methoxycarbonyl: COC(=O)c1ccc(CN)s1 | COC(=O)c1c[c]c(CN)s1 + [H] | 5.015
carboxymethyl: NCc1ccc(CC(=O)O)s1 | NCc1[c]cc(CC(=O)O)s1 + [H] | 5.002
formyl: NCc1ccc(C=O)s1 | NCc1[c]cc(C=O)s1 + [H] | 5.012
H: NCc1cccs1 (2-aminomethylthiophene) | NCc1[c]ccs1 + [H] | 4.998
isopropyl: CC(C)c1ccc(CN)s1 | CC(C)c1c[c]c(CN)s1 + [H] | 4.988
cyclopropyl: NCc1ccc(C2CC2)s1 | NCc1[c]cc(C2CC2)s1 + [H] | 4.985
ethyl: CCc1ccc(CN)s1 | CCc1c[c]c(CN)s1 + [H] | 4.987

4-chlorophenyl: CS(=O)(=O)CC(O)(C#N)c1ccc(Cl)cc1 | CS(=O)(=O)C[C](O)c1ccc(Cl)cc1 + [C]#N | 4.196
4-nitrophenyl: CS(=O)(=O)CC(O)(C#N)c1ccc([N+](=O)[O-])cc1 | CS(=O)(=O)C[C](O)c1ccc([N+](=O)[O-])cc1 + [C]#N | 4.104
H: CS(=O)(=O)CC(O)C#N | CS(=O)(=O)C[CH]O + [C]#N | 4.720
trifluoromethyl: CS(=O)(=O)CC(O)(C#N)C(F)(F)F | CS(=O)(=O)C[C](O)C(F)(F)F + [C]#N | 4.527
methylsulfonyl: CS(=O)(=O)CC(O)(C#N)S(C)(=O)=O | CS(=O)(=O)C[C](O)S(C)(=O)=O + [C]#N | 4.457
isopropenyl: C=C(C)C(O)(C#N)CS(C)(=O)=O | C=C(C)[C](O)CS(C)(=O)=O + [C]#N | 4.140

trifluoromethyl: OCc1ccc(C(F)(F)F)cc1 | OCc1[c]cc(C(F)(F)F)cc1 + [H] | 4.892
acetoxy: CC(=O)Oc1ccc(CO)cc1 | CC(=O)Oc1c[c]c(CO)cc1 + [H] | 4.896
vinyl: C=Cc1ccc(CO)cc1 | C=Cc1c[c]c(CO)cc1 + [H] | 4.917
tert-butyl: CC(C)(C)c1ccc(CO)cc1 | CC(C)(C)c1c[c]c(CO)cc1 + [H] | 4.899
acetamido: CC(=O)Nc1ccc(CO)cc1 | CC(=O)Nc1c[c]c(CO)cc1 + [H] | 4.886
bromo: OCc1ccc(Br)cc1 | OCc1[c]cc(Br)cc1 + [H] | 4.890
carboxy: O=C(O)c1ccc(CO)cc1 | O=C(O)c1c[c]c(CO)cc1 + [H] | 4.900
isopropyl: CC(C)c1ccc(CO)cc1 | CC(C)c1c[c]c(CO)cc1 + [H] | 4.882
methyl: Cc1ccc(CO)cc1 | Cc1c[c]c(CO)cc1 + [H] | 4.885
hydroxy: OCc1ccc(O)cc1 | OCc1[c]cc(O)cc1 + [H] | 4.888
ethynyl: C#Cc1ccc(CO)cc1 | C#Cc1c[c]c(CO)cc1 + [H] | 4.864
4-pyridyl: OCc1ccc(-c2ccncc2)cc1 | OCc1[c]cc(-c2ccncc2)cc1 + [H] | 4.891
nitro: O=[N+]([O-])c1ccc(CO)cc1 | O=[N+]([O-])c1c[c]c(CO)cc1 + [H] | 4.917
methylsulfonyl: CS(=O)(=O)c1ccc(CO)cc1 | CS(=O)(=O)c1c[c]c(CO)cc1 + [H] | 4.911
phenyl: OCc1ccc(-c2ccccc2)cc1 | OCc1[c]cc(-c2ccccc2)cc1 + [H] | 4.883
H: OCc1ccccc1 (benzyl alcohol) | OCc1[c]cccc1 + [H] | 4.885
ethyl: CCc1ccc(CO)cc1 | CCc1c[c]c(CO)cc1 + [H] | 4.880
benzyl: OCc1ccc(Cc2ccccc2)cc1 | OCc1[c]cc(Cc2ccccc2)cc1 + [H] | 4.877
amino: Nc1ccc(CO)cc1 | Nc1c[c]c(CO)cc1 + [H] | 4.883
aminomethyl: NCc1ccc(CO)cc1 | NCc1c[c]c(CO)cc1 + [H] | 4.878
cyano: N#Cc1ccc(CO)cc1 | N#Cc1c[c]c(CO)cc1 + [H] | 4.904
methoxycarbonyl: COC(=O)c1ccc(CO)cc1 | COC(=O)c1c[c]c(CO)cc1 + [H] | 4.897
acetyl: CC(=O)c1ccc(CO)cc1 | CC(=O)c1c[c]c(CO)cc1 + [H] | 4.893
chloro: OCc1ccc(Cl)cc1 | OCc1[c]cc(Cl)cc1 + [H] | 4.865
fluoro: OCc1ccc(F)cc1 | OCc1[c]cc(F)cc1 + [H] | 4.862
dimethylamino: CN(C)c1ccc(CO)cc1 | CN(C)c1c[c]c(CO)cc1 + [H] | 4.867
methylthio: CSc1ccc(CO)cc1 | CSc1c[c]c(CO)cc1 + [H] | 4.883
cyclopropyl: OCc1ccc(C2CC2)cc1 | OCc1[c]cc(C2CC2)cc1 + [H] | 4.906
mercapto: OCc1ccc(S)cc1 | OCc1[c]cc(S)cc1 + [H] | 4.912
hydroxymethyl: OCc1ccc(CO)cc1 | OCc1[c]cc(CO)cc1 + [H] | 4.910
carbamoyl: NC(=O)c1ccc(CO)cc1 | NC(=O)c1c[c]c(CO)cc1 + [H] | 4.891
formyl: O=Cc1ccc(CO)cc1 | O=Cc1c[c]c(CO)cc1 + [H] | 4.889
4-nitrophenyl: O=[N+]([O-])c1ccc(-c2ccc(CO)cc2)cc1 | O=[N+]([O-])c1ccc(-c2c[c]c(CO)cc2)cc1 + [H] | 4.898
methoxy: COc1ccc(CO)cc1 | COc1c[c]c(CO)cc1 + [H] | 4.882